A distorted molecule, computed positions (Å) and forces (eV/Å, ±0.009). Atoms in the order of the SMILES, hydrogens last

CSCC1CC1

Energy above the relaxed shape: 2.622 eV

16
positions, forces
C -2.385 0.109 0.395 0.583 2.759 -1.726
S -1.403 1.676 0.100 -1.191 0.895 0.042
C 0.316 1.206 0.463 -3.230 -0.799 2.747
C 0.736 0.308 -0.539 3.940 -5.396 -3.602
C 2.036 -0.614 -0.335 -0.957 0.863 6.337
C 0.733 -1.322 -0.297 -4.397 -0.031 -2.210
H -3.391 0.413 0.070 0.152 -0.163 0.988
H -2.020 -0.427 -0.444 0.402 -1.675 0.083
H -2.169 -0.130 1.408 -0.410 -0.946 0.482
H 0.807 2.121 0.451 1.075 1.609 0.317
H 0.177 0.786 1.528 1.117 0.410 -1.553
H 0.734 0.541 -1.633 -0.643 0.301 1.322
H 2.396 -0.537 0.864 -0.414 0.067 -3.420
H 2.839 -0.862 -0.987 0.058 0.055 -0.700
H 0.434 -1.964 -1.295 0.730 1.751 2.582
H -0.106 -1.562 0.568 3.186 0.297 -1.687